# Vibrations of [N-]=[N+]=NC(=O)CC[N+](=O)[O-], C3H4N4O3, computed (gas phase, harmonic)

Harmonic vibrations (cm^-1): 25, 42, 84, 124, 144, 253, 318, 350, 503, 537, 569, 578, 597, 666, 713, 884, 899, 975, 1013, 1077, 1133, 1217, 1241, 1283, 1373, 1408, 1421, 1455, 1470, 1622, 1771, 2218, 3064, 3111, 3141, 3173
Zero-point energy: 57.8 kcal/mol
Entropy at 298.15 K (vibrations below 60 cm^-1 counted as 60): 407.1 J/(mol K)
Rotational constants (GHz): 3.529, 0.696, 0.666